Calculated geometry (gas phase, Å, at the energy minimum)

**O=C(CCc1ccccc1)CC(F)F, C11H12F2O**

26
O=C(CCc1ccccc1)CC(F)F C11H12F2O
O -1.268 0.789 -1.469
C -1.085 1.249 -0.365
C 0.279 1.676 0.124
C 1.427 1.022 -0.639
C 1.557 -0.442 -0.312
C 2.168 -0.841 0.878
C 2.270 -2.186 1.212
C 1.761 -3.156 0.355
C 1.150 -2.770 -0.833
C 1.047 -1.422 -1.163
C -2.228 1.428 0.613
C -3.565 1.472 -0.073
F -4.557 1.442 0.858
F -3.689 2.647 -0.746
H 0.353 1.470 1.194
H 0.310 2.766 0.019
H 1.263 1.153 -1.708
H 2.353 1.536 -0.380
H 2.575 -0.091 1.546
H 2.752 -2.477 2.135
H 1.842 -4.203 0.609
H 0.752 -3.518 -1.504
H 0.562 -1.123 -2.081
H -2.099 2.334 1.205
H -2.207 0.581 1.303
H -3.724 0.661 -0.778

Rotational constants (GHz): 1.405, 0.297, 0.283

**O=C(CCc1ccccc1)Cc1ccc(Cl)cc1, C16H15ClO**

33
O=C(CCc1ccccc1)Cc1ccc(Cl)cc1 C16H15ClO
O 1.582 -0.802 -2.533
C 0.426 -0.477 -2.379
C -0.629 -1.471 -1.935
C -0.074 -2.495 -0.945
C 0.318 -1.857 0.362
C -0.661 -1.408 1.251
C -0.311 -0.803 2.452
C 1.031 -0.640 2.784
C 2.014 -1.077 1.904
C 1.658 -1.678 0.699
C -0.028 0.958 -2.575
C -0.307 1.558 -1.219
C 0.738 1.721 -0.309
C 0.501 2.207 0.968
C -0.798 2.526 1.340
Cl -1.106 3.091 2.948
C -1.854 2.380 0.454
C -1.599 1.895 -0.824
H -0.988 -1.972 -2.839
H -1.477 -0.937 -1.504
H -0.832 -3.260 -0.769
H 0.792 -2.982 -1.391
H -1.708 -1.538 1.003
H -1.081 -0.457 3.127
H 1.305 -0.172 3.719
H 3.059 -0.953 2.152
H 2.424 -2.008 0.009
H -0.933 0.979 -3.183
H 0.765 1.496 -3.091
H 1.745 1.445 -0.597
H 1.307 2.318 1.678
H -2.857 2.638 0.761
H -2.420 1.776 -1.520

Rotational constants (GHz): 0.561, 0.340, 0.257